## Reaction enthalpies from bond strengths, calculated (isolated molecules, 298.15 K, bond dissociation enthalpies in kJ/mol, ±1.9 kJ/mol)

CC(=O)CC=NN + ammonia, N → hydrazine, NN + CC(=O)CC=N
Broken: N-N in CC(=O)CC=NN 264.1, N-H in ammonia, N 448.6
Formed: N-N in hydrazine, NN 273.5, N-H in CC(=O)CC=N 377.5
ΔH = 712.7 - 651.0 = 61.7 kJ/mol